Calculated positions (bohr) and forces (hartree/bohr, ±0.00018), one bond to hydrogen stretched or pressed. Atoms in the order of the SMILES, hydrogens last

molecule,bond,relaxed length (bohr),length (bohr),"force on H, away from its neighbour (hartree/bohr)",energy above the relaxed shape (hartree)
C=Cc1cccc(OC(C)=O)c1,C2–H15,2.049,2.255,-0.0533,0.0061

C=Cc1cccc(OC(C)=O)c1

atom,x (bohr),y (bohr),z (bohr),Fx (hartree/bohr),Fy (hartree/bohr),Fz (hartree/bohr)
C1,4.825,-0.217,-4.468,0.0023,0.0018,-0.0005
C2,4.588,1.681,-2.822,0.0320,0.0366,-0.0018
C3,2.659,1.878,-0.836,0.0015,0.0023,0.0009
C4,3.010,3.597,1.139,-0.0011,-0.0006,0.0002
C5,1.242,3.804,3.069,0.0007,0.0003,0.0001
C6,-0.910,2.303,3.060,-0.0002,-0.0003,-0.0002
C7,-1.256,0.617,1.084,-0.0003,-0.0001,-0.0001
O8,-3.519,-0.728,1.050,0.0004,0.0006,0.0000
C9,-3.414,-3.296,0.890,-0.0005,0.0002,-0.0001
C10,-6.036,-4.359,0.816,0.0001,-0.0006,-0.0006
O11,-1.489,-4.484,0.818,0.0006,-0.0004,0.0000
C12,0.477,0.393,-0.859,0.0000,-0.0002,-0.0003
H13,6.311,-0.205,-5.866,-0.0001,-0.0001,0.0000
H14,3.579,-1.835,-4.447,-0.0005,0.0001,0.0004
H15,6.071,3.378,-2.894,-0.0350,-0.0402,0.0017
H16,4.686,4.764,1.160,0.0004,0.0002,-0.0002
H17,1.541,5.137,4.587,-0.0001,0.0000,-0.0001
H18,-2.320,2.436,4.529,0.0000,0.0000,0.0000
H19,-6.997,-3.683,-0.873,0.0001,0.0000,0.0003
H20,-5.936,-6.406,0.796,-0.0001,0.0004,0.0001
H21,-7.102,-3.706,2.445,-0.0002,0.0001,0.0004
H22,0.121,-0.919,-2.380,0.0000,0.0000,0.0000